**Computed heats of reaction (isolated molecules, 298.15 K, machine-learned potential, ±3 kJ/mol)**

reaction: type; ΔH (kJ/mol); ΔG (kJ/mol)
C=CC1CCCCC1[N+](=O)[O-] + ClCl = C=CC1(Cl)CCCCC1[N+](=O)[O-] + Cl: chlorination of a saturated carbon; -114; -108
C=CC1CCCCC1[N+](=O)[O-] + 3 [H][H] = C=CC1CCCCC1N + 2 O: reduction of the nitro group with hydrogen; -430; -415
CCCCO + C = CC + CCCO: exchange of groups with methane; 11; 8
CCCCO + ClCl = CCCC(O)Cl + Cl: chlorination of a saturated carbon; -147; -144
C=CCCC(Br)NC(C)=O + N = C=CCCC(N)NC(C)=O + Br: exchange of bromine for amino; 11; 15
C=CCCC(Br)NC(C)=O + Br = CC(=O)NC(Br)CCCCBr: addition of hydrogen bromide to the C=C bond; -70; -23